Relaxed molecules: calculated positions (Å); atoms in the order of the SMILES, hydrogens last

## O[C@@H]1C[C@H]1OC(F)(F)F

O1: at (-2.184, 0.571, -0.670)
C2: at (-1.186, -0.296, -0.229)
C3: at (-1.113, -0.512, 1.247)
C4: at (-0.046, 0.271, 0.556)
O5: at (1.214, -0.371, 0.480)
C6: at (1.993, 0.050, -0.527)
F7: at (2.262, 1.357, -0.451)
F8: at (3.130, -0.616, -0.475)
F9: at (1.442, -0.154, -1.730)
H10: at (-1.895, 0.965, -1.496)
H11: at (-0.968, -1.144, -0.864)
H12: at (-0.850, -1.501, 1.588)
H13: at (-1.801, 0.044, 1.863)
H14: at (0.003, 1.339, 0.708)

## CS/C=C/c1ccc(C(F)(F)F)cc1

Double bond: C3=C4
Aromatic bonds: C5:C6, C5:C14, C6:C7, C7:C8, C8:C13, C13:C14

C1: at (-1.935, 4.506, 0.920)
S2: at (-1.096, 3.420, 2.088)
C3: at (-0.846, 2.028, 1.070)
C4: at (0.165, 1.167, 1.256)
C5: at (0.364, -0.075, 0.508)
C6: at (1.608, -0.709, 0.571)
C7: at (1.858, -1.877, -0.137)
C8: at (0.854, -2.432, -0.919)
C9: at (1.106, -3.669, -1.725)
F10: at (2.205, -4.317, -1.329)
F11: at (1.266, -3.388, -3.026)
F12: at (0.083, -4.531, -1.644)
C13: at (-0.397, -1.823, -0.986)
C14: at (-0.640, -0.662, -0.274)
H15: at (-2.222, 5.398, 1.473)
H16: at (-1.273, 4.786, 0.104)
H17: at (-2.831, 4.028, 0.531)
H18: at (-1.593, 1.866, 0.302)
H19: at (0.917, 1.401, 2.002)
H20: at (2.390, -0.276, 1.180)
H21: at (2.824, -2.354, -0.078)
H22: at (-1.181, -2.270, -1.580)
H23: at (-1.625, -0.218, -0.311)